# Proton affinities of CCc1cc(S(C)(=O)=O)oc1F, calculated (gas phase, 298.15 K, machine-learned potential, ±0.5 kcal/mol)

{"ion_formed": "CCc1cc(S(C)(=O)=[OH+])oc1F", "atom": "O", "proton_affinity_kcal_per_mol": 194.9}